**Vibrations (calculated, isolated molecules, harmonic)**

CP(C)CC(=O)/C=C\c1ccccc1, C12H15OP

Harmonic vibrations (cm^-1): 26, 36, 53, 70, 103, 161, 162, 205, 210, 220, 249, 259, 298, 330, 413, 425, 456, 477, 538, 622, 625, 652, 701, 710, 725, 741, 770, 783, 797, 810, 845, 863, 876, 925, 939, 943, 971, 990, 992, 1009, 1017, 1049, 1101, 1113, 1173, 1176, 1201, 1204, 1239, 1283, 1320, 1326, 1335, 1358, 1421, 1450, 1462, 1466, 1478, 1481, 1482, 1531, 1622, 1648, 1669, 1716, 3027, 3032, 3067, 3114, 3122, 3126, 3128, 3134, 3147, 3173, 3176, 3180, 3190, 3200, 3210
Zero-point energy: 149.1 kcal/mol
Entropy at 298.15 K (vibrations below 60 cm^-1 counted as 60): 507.9 J/(mol K)
Rotational constants (GHz): 1.157, 0.326, 0.322

CC(=O)O/C=C(\O)CS, C5H8O3S

Harmonic vibrations (cm^-1): 34, 54, 76, 91, 126, 178, 218, 282, 308, 360, 450, 458, 561, 599, 645, 659, 720, 765, 811, 898, 972, 997, 1014, 1071, 1131, 1193, 1205, 1258, 1287, 1348, 1408, 1413, 1468, 1481, 1489, 1761, 1821, 2716, 3067, 3076, 3141, 3142, 3186, 3273, 3802
Zero-point energy: 80.1 kcal/mol
Entropy at 298.15 K (vibrations below 60 cm^-1 counted as 60): 434.1 J/(mol K)
Rotational constants (GHz): 3.676, 0.539, 0.501

COc1cc(CO)nc(Cl)n1, C6H7ClN2O2

Harmonic vibrations (cm^-1): 36, 97, 154, 169, 182, 186, 207, 244, 355, 372, 439, 452, 495, 567, 645, 675, 692, 782, 863, 931, 947, 1002, 1029, 1074, 1113, 1184, 1185, 1211, 1250, 1268, 1325, 1342, 1418, 1443, 1467, 1497, 1507, 1511, 1515, 1593, 1643, 2995, 3066, 3084, 3151, 3182, 3224, 3739
Zero-point energy: 83.6 kcal/mol
Entropy at 298.15 K (vibrations below 60 cm^-1 counted as 60): 423.5 J/(mol K)
Rotational constants (GHz): 1.154, 0.763, 0.464

C=Cc1ccno1, C5H5NO

Harmonic vibrations (cm^-1): 100, 210, 254, 479, 569, 635, 659, 752, 806, 909, 926, 938, 951, 1000, 1008, 1046, 1050, 1210, 1291, 1319, 1372, 1442, 1514, 1599, 1699, 3166, 3193, 3256, 3263, 3285
Zero-point energy: 57.0 kcal/mol
Entropy at 298.15 K (vibrations below 60 cm^-1 counted as 60): 322.1 J/(mol K)
Rotational constants (GHz): 8.165, 2.139, 1.695

CS[C@@H]1CN[C@@H]([Si](C)(C)C)S1, C7H17NS2Si

Harmonic vibrations (cm^-1): 27, 45, 83, 96, 113, 146, 161, 166, 167, 175, 186, 204, 220, 232, 261, 291, 323, 394, 480, 522, 594, 636, 648, 681, 704, 708, 736, 755, 769, 801, 824, 858, 866, 869, 890, 964, 977, 983, 991, 1084, 1119, 1179, 1186, 1232, 1283, 1286, 1290, 1296, 1324, 1347, 1357, 1457, 1460, 1462, 1469, 1470, 1474, 1479, 1488, 1494, 1498, 3026, 3028, 3029, 3030, 3042, 3064, 3077, 3106, 3109, 3111, 3114, 3116, 3117, 3123, 3132, 3146, 3496
Zero-point energy: 146.0 kcal/mol
Entropy at 298.15 K (vibrations below 60 cm^-1 counted as 60): 525.1 J/(mol K)
Rotational constants (GHz): 1.499, 0.379, 0.363

C=C[C@@H](OC/C=C\C(N)=O)C(C)(C)C, C11H19NO2

Harmonic vibrations (cm^-1): 20, 32, 52, 59, 76, 93, 138, 149, 159, 213, 235, 253, 261, 270, 287, 314, 340, 343, 361, 385, 414, 460, 470, 515, 555, 584, 653, 686, 751, 804, 813, 869, 902, 949, 952, 955, 963, 971, 995, 1016, 1025, 1043, 1047, 1051, 1082, 1108, 1140, 1165, 1232, 1241, 1252, 1269, 1298, 1312, 1315, 1345, 1352, 1392, 1398, 1402, 1428, 1463, 1467, 1485, 1489, 1492, 1496, 1510, 1510, 1528, 1627, 1690, 1695, 1751, 2965, 3014, 3026, 3029, 3035, 3057, 3096, 3100, 3104, 3116, 3124, 3129, 3140, 3161, 3163, 3183, 3233, 3614, 3754
Zero-point energy: 179.4 kcal/mol
Entropy at 298.15 K (vibrations below 60 cm^-1 counted as 60): 549.2 J/(mol K)
Rotational constants (GHz): 1.387, 0.289, 0.261